Computed enthalpies of homolysis of N#Cc1cccc(C=CCC(F)(F)F)c1 (gas phase, 298.15 K, ±0.6 kcal/mol)

| bond | radicals formed | enthalpy of homolysis (kcal/mol) |
| --- | --- | --- |
| C-C | [C]#N + FC(F)(F)CC=Cc1c[c]ccc1 | 133.3 |
| C-F | N#Cc1cccc(C=CC[C](F)F)c1 + fluorine atom ([F]) | 127.8 |
| C-C | N#Cc1c[c]ccc1 + [CH]=CCC(F)(F)F | 117.3 |
| C-H | N#Cc1[c]ccc(C=CCC(F)(F)F)c1 + hydrogen atom ([H]) | 115.0 |
| C-H | N#Cc1[c]c(C=CCC(F)(F)F)ccc1 + hydrogen atom ([H]) | 114.8 |
| C-H | N#Cc1c[c]cc(C=CCC(F)(F)F)c1 + hydrogen atom ([H]) | 113.5 |
| C-H | N#Cc1cc[c]c(C=CCC(F)(F)F)c1 + hydrogen atom ([H]) | 112.6 |
| C-H | N#Cc1cccc(C=[C]CC(F)(F)F)c1 + hydrogen atom ([H]) | 109.7 |
| C-H | N#Cc1cccc([C]=CCC(F)(F)F)c1 + hydrogen atom ([H]) | 104.8 |
| C-C | [CH]=Cc1cccc(C#N)c1 + [CH2]C(F)(F)F | 103.5 |
| C-H | N#Cc1cccc(C=C[CH]C(F)(F)F)c1 + hydrogen atom ([H]) | 85.3 |
| C-C | [CH2]C=Cc1cccc(C#N)c1 + F[C](F)F | 81.5 |